# Calculated enthalpies of homolysis (isolated molecules, 298.15 K, some bonds left out, machine-learned potential, ±0.5 kcal/mol)

## CCC(C)=NO

bond	radicals formed	enthalpy of homolysis (kcal/mol)
N-O	CCC(C)=[N] + hydroxyl radical ([OH])	61.7
C-C	methyl radical ([CH3]) + [CH2]C(C)=NO	76.3
O-H	CCC(C)=N[O] + hydrogen atom ([H])	85.2
C-H	C[CH]C(C)=NO + hydrogen atom ([H])	85.9
C-H	[CH2]C(CC)=NO + hydrogen atom ([H])	89.4
C-C	ethyl radical ([CH2]C) + C[C]=NO	95.6
C-C	CC[C]=NO + methyl radical ([CH3])	96.8
C-H	[CH2]CC(C)=NO + hydrogen atom ([H])	102.0

## CCC(COC(F)(F)F)=NO

bond	radicals formed	enthalpy of homolysis (kcal/mol)
N-O	CCC(=[N])COC(F)(F)F + hydroxyl radical ([OH])	63.2
C-C	methyl radical ([CH3]) + [CH2]C(COC(F)(F)F)=NO	76.6
C-O	[CH2]C(CC)=NO + [O]C(F)(F)F	84.2
O-H	CCC(COC(F)(F)F)=N[O] + hydrogen atom ([H])	84.9
C-H	C[CH]C(COC(F)(F)F)=NO + hydrogen atom ([H])	85.9
C-H	CCC([CH]OC(F)(F)F)=NO + hydrogen atom ([H])	86.3
C-C	CC[C]=NO + [CH2]OC(F)(F)F	95.2
C-C	ethyl radical ([CH2]C) + ON=[C]COC(F)(F)F	99.2
C-H	[CH2]CC(COC(F)(F)F)=NO + hydrogen atom ([H])	101.9
C-O	CCC(C[O])=NO + F[C](F)F	104.4
C-F	CCC(CO[C](F)F)=NO + fluorine atom ([F])	128.2

## CCC(COC)=NO

bond	radicals formed	enthalpy of homolysis (kcal/mol)
N-O	CCC(=[N])COC + hydroxyl radical ([OH])	61.9
C-O	[CH2]C(CC)=NO + methoxy radical (C[O])	72.0
C-C	methyl radical ([CH3]) + [CH2]C(COC)=NO	76.7
C-H	CCC([CH]OC)=NO + hydrogen atom ([H])	82.5
C-O	CCC(C[O])=NO + methyl radical ([CH3])	84.2
O-H	CCC(COC)=N[O] + hydrogen atom ([H])	84.5
C-C	CC[C]=NO + [CH2]OC	92.0
C-H	[CH2]OCC(CC)=NO + hydrogen atom ([H])	96.4
C-C	ethyl radical ([CH2]C) + COC[C]=NO	97.5
C-H	[CH2]CC(COC)=NO + hydrogen atom ([H])	101.7